Reaction enthalpies from bond strengths (computed, isolated molecules, 298.15 K, bond dissociation enthalpies in kcal/mol, machine-learned potential, ±0.5 kcal/mol)

C=NC + ammonia, N -> C=NCN + hydrogen, [H][H]
Broken: C-H in C=NC 88.5, N-H in ammonia, N 107.2
Formed: C-N in C=NCN 76.2, H-H in hydrogen, [H][H] 104.1
ΔH = 195.7 - 180.3 = 15.4 kcal/mol

C1CC2CNSC2CS1 + chlorine, ClCl -> ClC1CSCC2SNCC12 + hydrogen chloride, Cl
Broken: C-H in C1CC2CNSC2CS1 98.7, Cl-Cl in chlorine, ClCl 57.8
Formed: C-Cl in ClC1CSCC2SNCC12 84.8, H-Cl in hydrogen chloride, Cl 103.0
ΔH = 156.5 - 187.8 = -31.3 kcal/mol

C=CCC1CC=CCC1 + hydrogen fluoride, F -> C=CCC1CC=CCC1F + hydrogen, [H][H]
Broken: C-H in C=CCC1CC=CCC1 98.9, F-H in hydrogen fluoride, F 136.3
Formed: C-F in C=CCC1CC=CCC1F 114.9, H-H in hydrogen, [H][H] 104.1
ΔH = 235.2 - 219.0 = 16.2 kcal/mol